Isomers, computed (gas phase, 298.15 K)

**C16H25N3O3S (±0.04 eV)**

isomer	enthalpy above the lowest of these (eV)
CC(C)[C@]1([C@@H](C)c2cnns2)CC[C@H]2COC[C@@H]([N+](=O)[O-])C[C@@H]21	4.067
CC(C)(C)c1ccccc1O[C@H]1CS[C@]2(NN)OC[C@@H](NO)[C@H]12	3.055
C=C(SC)c1cc([C@H](O)CC[C@H]2CCN[C@@H](/C=N/O)[C@H]2C)no1	3.849
CC[C@](CCO)(C(=O)O[C@@H]1S[C@H]1C(C)(C)C)c1nccc(N)n1	0.000
CC(=O)[C@]1(S(=O)(=O)c2cc[nH]c2)C[C@H]2CCCC[C@@H](NN)[C@@H]2C1	1.597

**C6H9NO3 (±0.009 eV)**

isomer	enthalpy above the lowest of these (eV)
CO/C(=C\[N+](=O)[O-])C1CC1	0.251
CO/C(=C/[N+](=O)[O-])C1CC1	0.000